# Conformers, computed (gas phase, atoms numbered as in the SMILES, hydrogens last, machine-learned potential, ±0.004 eV)

## C[S@@](=O)CC(=O)NCC(C)(C)C

| conformer | shape | relative energy (eV) |
| --- | --- | --- |
| 1 | C1-S2-C4-C5 -58°; S2-C4-C5-O6 139°; C4-C5-N7-C8 -175°; C5-N7-C8-C9 -101°; N7-C8-C9-C10 -176°; hydrogen bond N7-H···O3 1.95 Å | 0.000 |
| 2 | C1-S2-C4-C5 -52°; S2-C4-C5-O6 129°; C4-C5-N7-C8 177°; C5-N7-C8-C9 105°; N7-C8-C9-C10 -60°; hydrogen bond N7-H···O3 1.99 Å | 0.000 |
| 3 | C1-S2-C4-C5 -58°; S2-C4-C5-O6 123°; C4-C5-N7-C8 -177°; C5-N7-C8-C9 -110°; N7-C8-C9-C10 62°; hydrogen bond N7-H···O3 2.05 Å | 0.012 |
| 4 | C1-S2-C4-C5 -178°; S2-C4-C5-O6 -129°; C4-C5-N7-C8 -178°; C5-N7-C8-C9 102°; N7-C8-C9-C10 61°; hydrogen bond N7-H···O3 2.04 Å | 0.037 |

## C[S@@](=O)CC(=O)NCC(F)(F)F

| conformer | shape | relative energy (eV) |
| --- | --- | --- |
| 1 | C1-S2-C4-C5 -55°; S2-C4-C5-O6 135°; C4-C5-N7-C8 177°; C5-N7-C8-C9 -98°; N7-C8-C9-F10 60°; hydrogen bond N7-H···O3 1.91 Å | 0.000 |
| 2 | C1-S2-C4-C5 -53°; S2-C4-C5-O6 128°; C4-C5-N7-C8 178°; C5-N7-C8-C9 110°; N7-C8-C9-F10 60°; hydrogen bond N7-H···O3 1.97 Å | 0.033 |
| 3 | C1-S2-C4-C5 -177°; S2-C4-C5-O6 -132°; C4-C5-N7-C8 180°; C5-N7-C8-C9 -107°; N7-C8-C9-F10 -60°; hydrogen bond N7-H···O3 2.01 Å | 0.085 |
| 4 | C1-S2-C4-C5 -177°; S2-C4-C5-O6 -137°; C4-C5-N7-C8 -178°; C5-N7-C8-C9 102°; N7-C8-C9-F10 -178°; hydrogen bond N7-H···O3 1.99 Å | 0.092 |

## C[S@@](=O)CC(=O)NC[SiH3]

| conformer | shape | relative energy (eV) |
| --- | --- | --- |
| 1 | C1-S2-C4-C5 -54°; S2-C4-C5-O6 125°; C4-C5-N7-C8 177°; C5-N7-C8-Si9 -95°; hydrogen bond N7-H···O3 1.99 Å | 0.000 |
| 2 | C1-S2-C4-C5 -54°; S2-C4-C5-O6 130°; C4-C5-N7-C8 177°; C5-N7-C8-Si9 90°; hydrogen bond N7-H···O3 1.96 Å | 0.018 |
| 3 | C1-S2-C4-C5 -177°; S2-C4-C5-O6 -132°; C4-C5-N7-C8 -177°; C5-N7-C8-Si9 97°; hydrogen bond N7-H···O3 2.02 Å | 0.073 |
| 4 | C1-S2-C4-C5 -177°; S2-C4-C5-O6 -137°; C4-C5-N7-C8 180°; C5-N7-C8-Si9 -90°; hydrogen bond N7-H···O3 2.01 Å | 0.076 |
| 5 | C1-S2-C4-C5 -178°; S2-C4-C5-O6 -134°; C4-C5-N7-C8 -180°; C5-N7-C8-Si9 138°; hydrogen bond N7-H···O3 2.02 Å | 0.082 |